Relaxed molecules: calculated positions (Å); atoms in the order of the SMILES, hydrogens last

Positions:
C1 0.258 1.808 0.566
C2 0.524 0.618 0.029
O3 1.730 -0.019 0.131
C4 -0.441 -0.198 -0.767
C5 -0.683 -1.575 -0.176
Cl6 -1.492 -1.470 1.413
H7 1.004 2.358 1.124
H8 -0.723 2.239 0.457
H9 2.312 0.506 0.685
H10 -0.029 -0.345 -1.768
H11 -1.380 0.342 -0.860
H12 -1.332 -2.162 -0.817
H13 0.251 -2.103 -0.017

Bonds of each atom but hydrogen, with their lengths:
C1: C2 1.332, H7 1.082, H8 1.077
C2: C1 1.332, O3 1.368, C4 1.494
O3: C2 1.368, H9 0.960
C4: C2 1.494, C5 1.518, H10 1.092, H11 1.087
C5: C4 1.518, Cl6 1.786, H12 1.085, H13 1.085
Cl6: C5 1.786

Double bond: C1=C2

SMILES: C=C(O)CCCl


Positions:
C1 -2.149 -3.943 0.267
C2 -1.310 -2.756 -0.113
C3 -1.831 -1.749 -0.930
C4 -1.060 -0.658 -1.302
C5 0.259 -0.542 -0.859
C6 1.037 0.712 -1.219
N7 0.842 1.002 -2.640
C8 2.477 0.522 -0.914
N9 3.611 0.412 -0.710
C10 0.551 1.941 -0.426
C11 0.655 1.840 1.101
C12 -0.613 1.273 1.733
C13 0.957 3.214 1.689
C14 0.788 -1.543 -0.055
C15 0.007 -2.636 0.314
H16 -1.677 -4.519 1.060
H17 -3.134 -3.631 0.611
H18 -2.294 -4.604 -0.587
H19 -2.854 -1.822 -1.277
H20 -1.475 0.112 -1.937
H21 1.377 1.822 -2.902
H22 1.174 0.228 -3.202
H23 1.141 2.793 -0.777
H24 -0.482 2.120 -0.729
H25 1.493 1.180 1.349
H26 -1.460 1.932 1.526
H27 -0.857 0.282 1.357
H28 -0.501 1.207 2.815
H29 0.170 3.923 1.423
H30 1.012 3.170 2.777
H31 1.904 3.605 1.316
H32 1.810 -1.477 0.293
H33 0.436 -3.406 0.944

Bonds of each atom but hydrogen, with their lengths:
C1: C2 1.502, H16 1.088, H17 1.089, H18 1.090
C2: C1 1.502, C3 1.397, C15 1.390
C3: C2 1.397, C4 1.387, H19 1.083
C4: C3 1.387, C5 1.396, H20 1.081
C5: C4 1.396, C6 1.519, C14 1.389
C6: C5 1.519, N7 1.463, C8 1.484, C10 1.541
N7: C6 1.463, H21 1.014, H22 1.012
C8: C6 1.484, N9 1.157
N9: C8 1.157
C10: C6 1.541, C11 1.534, H23 1.094, H24 1.091
C11: C10 1.534, C12 1.526, C13 1.525, H25 1.095
C12: C11 1.526, H26 1.093, H27 1.088, H28 1.090
C13: C11 1.525, H29 1.092, H30 1.090, H31 1.090
C14: C5 1.389, C15 1.393, H32 1.082
C15: C2 1.390, C14 1.393, H33 1.083

Triple bond: C8#N9
Aromatic bonds: C2:C3, C2:C15, C3:C4, C4:C5, C5:C14, C14:C15

SMILES: Cc1ccc([C@](N)(C#N)CC(C)C)cc1


Positions:
O1 1.181 1.821 -3.950
N2 0.906 0.879 -3.223
O3 0.910 -0.294 -3.569
C4 0.544 1.179 -1.829
C5 0.518 2.505 -1.420
C6 0.163 2.770 -0.105
C7 -0.148 1.727 0.760
C8 -0.109 0.394 0.338
C9 -0.432 -0.669 1.299
C10 -0.339 -1.993 1.092
Si11 -0.769 -3.234 2.400
C12 0.241 0.126 -0.988
H13 0.764 3.288 -2.119
H14 0.130 3.791 0.245
H15 -0.424 1.944 1.783
H16 -0.769 -0.312 2.268
H17 0.009 -2.344 0.124
H18 0.396 -4.089 2.705
H19 -1.182 -2.505 3.615
H20 -1.871 -4.106 1.947
H21 0.277 -0.879 -1.376

Bonds of each atom but hydrogen, with their lengths:
O1: N2 1.221
N2: O1 1.221, O3 1.223, C4 1.471
O3: N2 1.223
C4: N2 1.471, C5 1.388, C12 1.381
C5: C4 1.388, C6 1.388, H13 1.078
C6: C5 1.388, C7 1.390, H14 1.080
C7: C6 1.390, C8 1.399, H15 1.082
C8: C7 1.399, C9 1.469, C12 1.397
C9: C8 1.469, C10 1.343, H16 1.086
C10: C9 1.343, Si11 1.854, H17 1.087
Si11: C10 1.854, H18 1.477, H19 1.476, H20 1.476
C12: C4 1.381, C8 1.397, H21 1.078

Double bonds: O1=N2, C9=C10
Aromatic bonds: C4:C5, C4:C12, C5:C6, C6:C7, C7:C8, C8:C12

SMILES: O=[N+]([O-])c1cccc(/C=C/[SiH3])c1